Enthalpies of isomers, computed (isolated molecules, 298.15 K, ±1.8 kJ/mol)

C14H20F3NS2

isomer,relative enthalpy (kJ/mol)
FC(F)(F)[C@H]1C[C@H](/C=C\[C@@H]2CS[C@H]3CCCN[C@@H]23)CS1,10
FC(F)(F)[C@H]1C[C@H](/C=C/[C@H]2CS[C@H]3CCCN[C@H]23)CS1,1
FC(F)(F)[C@H]1C[C@H](/C=C\[C@@H]2CS[C@H]3CCCN[C@H]23)CS1,5
FC(F)(F)[C@H]1C[C@H](/C=C/[C@@H]2CS[C@H]3CCCN[C@@H]23)CS1,0

C9H15O2PS

isomer,relative enthalpy (kJ/mol)
C=C[C@H](OC(C)=O)S/C=C/P(C)C,61
C=C[C@H](CC(=O)O)S/C=C/P(C)C,28
CP(C)[C@H](O)[C@@H](O)Cc1cccs1,0